**Ladder of single atoms of C and O, C8O9, computed**

Start (Å):
O -0.07 -0.06 -0.06
C 0.01 1.22 -0.05
O 0.01 2.31 0.08
C 0.02 3.67 -0.14
O -0.10 4.89 0.03
C 0.01 6.06 0.04
O 0.08 7.24 -0.09
C 2.55 0.02 -0.03
O 2.50 1.28 -0.06
C 2.50 2.39 -0.02
O 2.58 3.57 -0.08
C 2.67 4.86 -0.04
O 2.65 6.09 0.09
C 2.64 7.37 0.01
O 1.27 1.48 -0.03
C 1.23 3.83 0.04
O 1.20 6.23 -0.05

Relaxed: C5O5, CO2 and 2 CO (carbon monoxide)
Energy released: 6671 kJ/mol, ±2%

Relaxed positions (Å):
O 0.09 1.24 -1.88
C 0.28 1.55 -0.76
O -0.58 2.35 -0.04
C -0.13 3.61 0.29
O -0.88 4.47 0.59
C -0.57 7.28 0.08
O -1.53 7.61 0.63
C 4.45 -1.10 -0.49
O 4.31 -0.03 -0.82
C 1.97 1.44 1.04
O 2.01 2.75 1.15
C 2.09 4.43 -0.53
O 3.74 7.18 0.61
C 3.45 8.07 -0.01
O 1.27 0.96 0.01
C 1.36 3.65 0.25
O 0.40 6.96 -0.48

Heated to 2200 K, 1.5 ps at each temperature: C3O, 3 CO2 and 2 CO (carbon monoxide)

* * *

**Star of single atoms of C, C21**

Start (Å):
C 0.07 4.44 -0.16
C -0.34 3.31 0.07
C -0.77 1.96 -0.11
C -1.26 0.90 -0.03
C -1.62 -0.35 -0.10
C -2.13 -1.68 0.01
C -2.50 -2.78 -0.04
C -1.13 -2.52 -0.03
C -0.10 -1.79 0.05
C 0.89 -1.08 -0.10
C 1.99 -0.38 -0.07
C 3.01 0.41 0.06
C 3.99 1.28 0.00
C 1.86 1.26 0.01
C 0.61 1.38 0.04
C -1.94 1.40 -0.07
C -3.20 1.30 -0.09
C -3.05 0.43 -0.06
C 1.13 -2.63 0.04
C 2.25 -3.29 -0.05
C 2.05 -1.60 0.05

Relaxed: C21
Energy released: 6430 kJ/mol, ±2%

Relaxed positions (Å):
C (0.37, 4.92, -0.20); C (-0.11, 3.81, -0.16); C (-0.64, 2.49, -0.12); C (-0.37, 0.01, -0.04); C (-1.75, -0.25, -0.05); C (-2.12, -1.64, -0.02); C (-2.68, -2.96, -0.00); C (-1.26, -2.67, 0.04); C (0.15, -2.48, 0.06); C (0.56, -1.12, 0.02); C (1.99, -0.99, 0.04); C (2.45, 0.35, 0.00); C (3.02, 1.68, -0.03); C (1.62, 1.40, -0.05); C (0.18, 1.37, -0.07); C (-2.02, 2.17, -0.13); C (-3.45, 2.04, -0.13); C (-2.53, 0.93, -0.10); C (1.27, -3.29, 0.12); C (2.58, -3.60, 0.15); C (2.55, -2.25, 0.10)

* * *

**Tree of single atoms of Br and K, K6Br6**

Start (Å):
Br (-0.01, -0.08, 0.04); Br (-0.01, 3.21, -0.03); Br (-0.05, 6.45, 0.02); Br (0.01, 9.57, -0.07); K (-0.01, 12.80, -0.02); K (0.03, 16.03, 0.11); Br (-6.84, 6.83, 0.05); K (-3.43, 5.65, -0.06); K (3.42, 5.75, 0.07); K (6.87, 6.82, -0.07); K (-4.56, 12.62, 0.09); Br (4.63, 12.71, -0.03)

Relaxed: K6Br6
Energy released: 1562 kJ/mol, ±2%

Relaxed positions (Å):
Br 3.11 6.45 0.64
Br -2.00 3.07 -0.35
Br -1.19 7.38 0.24
Br -0.51 11.74 0.59
K 1.31 9.10 0.80
K 1.92 13.18 -0.38
Br -5.44 8.18 -0.66
K -3.78 5.59 -0.47
K 0.46 4.72 0.23
K 5.33 8.19 -0.35
K -3.06 9.88 0.07
Br 3.88 10.87 -0.25